Calculated conformers (isolated molecules, atoms numbered as in the SMILES, hydrogens last, ±0.004 eV)

CC(=O)C/C=C(/C)C(C)(C)C:

| conformer | shape | energy above the lowest (eV) |
| --- | --- | --- |
| 1 | C1-C2-C4-C5 -44°; C2-C4-C5-C6 -101°; C5-C6-C8-C9 170° | 0.000 |
| 2 | C1-C2-C4-C5 42°; C2-C4-C5-C6 97°; C5-C6-C8-C9 -167° | 0.000 |
| 3 | C1-C2-C4-C5 -170°; C2-C4-C5-C6 164°; C5-C6-C8-C9 41° | 0.010 |
| 4 | C1-C2-C4-C5 -80°; C2-C4-C5-C6 129°; C5-C6-C8-C9 58° | 0.015 |

CC(=O)C/C=C(\C)C(C)(C)C:

| conformer | shape | energy above the lowest (eV) |
| --- | --- | --- |
| 1 | C1-C2-C4-C5 62°; C2-C4-C5-C6 83°; C5-C6-C8-C9 113° | 0.000 |
| 2 | C1-C2-C4-C5 65°; C2-C4-C5-C6 75°; C5-C6-C8-C9 129° | 0.000 |
| 3 | C1-C2-C4-C5 -81°; C2-C4-C5-C6 110°; C5-C6-C8-C9 -7° | 0.007 |
| 4 | C1-C2-C4-C5 -170°; C2-C4-C5-C6 140°; C5-C6-C8-C9 126° | 0.026 |
| 5 | C1-C2-C4-C5 -176°; C2-C4-C5-C6 71°; C5-C6-C8-C9 -114° | 0.030 |

CC(=O)C/C=C(/C)C(C)=O:

| conformer | shape | energy above the lowest (eV) |
| --- | --- | --- |
| 1 | C1-C2-C4-C5 -156°; C2-C4-C5-C6 75°; C5-C6-C8-C9 166° | 0.000 |
| 2 | C1-C2-C4-C5 177°; C2-C4-C5-C6 174°; C5-C6-C8-C9 -173° | 0.002 |
| 3 | C1-C2-C4-C5 -161°; C2-C4-C5-C6 55°; C5-C6-C8-C9 -152° | 0.013 |
| 4 | C1-C2-C4-C5 -120°; C2-C4-C5-C6 105°; C5-C6-C8-C9 149° | 0.025 |
| 5 | C1-C2-C4-C5 -62°; C2-C4-C5-C6 108°; C5-C6-C8-C9 148° | 0.026 |

CC(=O)C/C=C(\C)C(C)=O:

| conformer | shape | energy above the lowest (eV) |
| --- | --- | --- |
| 1 | C1-C2-C4-C5 -172°; C2-C4-C5-C6 157°; C5-C6-C8-C9 1° | 0.000 |
| 2 | C1-C2-C4-C5 85°; C2-C4-C5-C6 -105°; C5-C6-C8-C9 0° | 0.014 |
| 3 | C1-C2-C4-C5 69°; C2-C4-C5-C6 81°; C5-C6-C8-C9 1° | 0.040 |
| 4 | C1-C2-C4-C5 180°; C2-C4-C5-C6 77°; C5-C6-C8-C9 2° | 0.046 |
| 5 | C1-C2-C4-C5 68°; C2-C4-C5-C6 80°; C5-C6-C8-C9 -171° | 0.091 |